**Isomers of C9H13ClF3N, computed (gas phase, 298.15 K, machine-learned potential, ±3 kJ/mol)**

| isomer | ΔH relative to the lowest isomer listed (kJ/mol) |
| --- | --- |
| FC(F)(F)[C@H]1CC[C@]2(Cl)CCN[C@@H]2C1 | 0.0 |
| CC/C=C(\Cl)[C@H]1CCCN1C(F)(F)F | 81.5 |